## Computed heats of reaction (isolated molecules, 298.15 K, from a machine-learned potential, ±0.019 eV)

{"reaction": "NC=CCF + Br (hydrogen bromide) -> NCC(Br)CF", "type": "addition of hydrogen bromide to the C=C bond", "reaction_enthalpy_ev": -0.544}
{"reaction": "NC=CCF + Br (hydrogen bromide) -> NC(Br)CCF", "type": "addition of hydrogen bromide to the C=C bond", "reaction_enthalpy_ev": -0.768}
{"reaction": "NC=CCN + BrBr (bromine) -> NCC(Br)C(N)Br", "type": "addition of bromine to the C=C bond", "reaction_enthalpy_ev": -1.279}